# Isomers, calculated (isolated molecules, 298.15 K)

## C11H9BN2O4 (±0.3 kcal/mol)

isomer	ΔH relative to the lowest isomer listed (kcal/mol)
N#Cc1ccc([C@@H]2C(=O)NC(=O)[C@H]2B(O)O)cc1	0.0
N#Cc1ccc([C@@H]2C(=O)NC(=O)[C@@H]2B(O)O)cc1	1.5

## C9H14O (±0.5 kcal/mol)

isomer	ΔH relative to the lowest isomer listed (kcal/mol)
O=C[C@@H]1CC[C@@H](C2CC2)C1	0.0
C=CCC(=O)CC1CCC1	8.7
C=C[C@@H]1CC[C@H]2CO[C@H]2C1	11.2
C#CCCCCCC(C)=O	13.4
OC/C=C/C=C/C1CCC1	20.4
C=CCO[C@@H](C=C)CC=C	29.3
C=C[C@@H](C)O/C=C\C1CC1	30.1
C=CC[C@@H]1C[C@H]1/C=C/OC	32.7

## C9H17NO2 (±0.2 kcal/mol)

isomer	ΔH relative to the lowest isomer listed (kcal/mol)
NC(=O)[C@@H]1CCC[C@H](CCO)C1	0.0
NC(=O)[C@@H]1CCC[C@@H](CCO)C1	1.4

## C8H15N3O2 (±0.6 kcal/mol)

isomer	ΔH relative to the lowest isomer listed (kcal/mol)
CC(=O)N[C@@H]1CCC[C@@H](C(N)=O)N1	0.0
C=C[C@@H](CC(N)=O)C(=O)NCCN	19.2
CC(=O)NCNC(=O)NCC1CC1	21.7
CC(=O)NN1CCC(C(N)=O)CC1	26.9
NC[C@@H](C(=O)NCC(N)=O)C1CC1	27.7
CC(C)(C)C[C@@H](O)CC(=O)N=[N+]=[N-]	58.1